**Binding of pairs of molecules (computed, isolated molecules, best geometry found, against the relaxed molecules far apart, ±0.4 kJ/mol)**

| pair | energy gained on contact (kJ/mol) | closest contact |
| --- | --- | --- |
| N#C/C=C/CCl with Cl | 21 | N···H 2.02 Å |
| ClCC[C@@H]1CO1 with CNC(C)=O | 29 | O···H 2.04 Å |
| NC1=C[C@@H]1CCl with c1ccoc1 | 19 | H···C 2.45 Å |